Geometry and vibrations, computed (gas phase, Å, at the energy minimum)

**C=CC/C(O)=C/[Si](C)(C)C, C8H16OSi**

Frequencies (harmonic, cm-1): 38, 53, 73, 103, 116, 145, 164, 166, 182, 194, 202, 234, 248, 318, 324, 427, 439, 514, 596, 627, 676, 697, 702, 716, 731, 768, 791, 802, 864, 866, 876, 912, 924, 950, 974, 1029, 1118, 1134, 1238, 1281, 1283, 1290, 1298, 1312, 1325, 1357, 1454, 1456, 1462, 1463, 1468, 1471, 1479, 1480, 1685, 1704, 3026, 3028, 3028, 3034, 3108, 3108, 3109, 3110, 3111, 3120, 3123, 3139, 3154, 3158, 3235, 3776
Zero-point energy: 5.986 eV
Entropy at 298.15 K (vibrations below 60 cm^-1 counted as 60): 496.6 J/(mol K)
Rotational constants (GHz): 2.310, 0.509, 0.495

26
C=CC/C(O)=C/[Si](C)(C)C
C 0.37 -2.56 3.54
C -0.45 -1.73 2.88
C -0.10 -0.31 2.54
C 0.13 -0.15 1.06
O 1.06 -1.01 0.53
C -0.46 0.75 0.26
Si -0.14 0.91 -1.56
C 1.65 1.36 -1.88
C -1.25 2.27 -2.20
C -0.54 -0.69 -2.44
H 1.33 -2.22 3.91
H 0.09 -3.58 3.73
H -1.40 -2.09 2.52
H 0.82 -0.03 3.07
H -0.89 0.37 2.84
H 1.20 -1.73 1.16
H -1.15 1.42 0.76
H 1.85 1.44 -2.94
H 2.31 0.60 -1.46
H 1.90 2.32 -1.41
H -2.30 2.04 -2.03
H -1.12 2.42 -3.28
H -1.04 3.22 -1.71
H 0.09 -1.49 -2.06
H -0.36 -0.59 -3.51
H -1.58 -0.97 -2.29

**C=CC/C(O)=C\[Si](C)(C)C, C8H16OSi**

Frequencies (harmonic, cm-1): 39, 50, 92, 106, 119, 139, 156, 170, 193, 201, 212, 226, 249, 303, 376, 424, 454, 472, 564, 622, 648, 675, 698, 703, 747, 768, 800, 810, 862, 864, 869, 912, 933, 946, 963, 1026, 1113, 1188, 1210, 1256, 1287, 1288, 1295, 1308, 1325, 1410, 1455, 1458, 1460, 1460, 1467, 1471, 1475, 1479, 1680, 1693, 3026, 3026, 3029, 3030, 3086, 3107, 3109, 3110, 3112, 3113, 3118, 3124, 3142, 3175, 3235, 3823
Zero-point energy: 5.984 eV
Entropy at 298.15 K (vibrations below 60 cm^-1 counted as 60): 493.9 J/(mol K)
Rotational constants (GHz): 1.517, 0.688, 0.575

26
C=CC/C(O)=C\[Si](C)(C)C
C -2.93 0.14 -1.87
C -1.73 0.37 -2.38
C -0.61 1.02 -1.62
C 0.65 0.20 -1.65
O 1.09 0.08 -2.93
C 1.27 -0.35 -0.59
Si 0.76 -0.27 1.19
C -0.94 -1.01 1.46
C 2.01 -1.27 2.15
C 0.77 1.49 1.83
H -3.18 0.42 -0.85
H -3.71 -0.32 -2.46
H -1.51 0.09 -3.40
H -0.37 1.99 -2.08
H -0.91 1.21 -0.59
H 1.88 -0.47 -2.93
H 2.17 -0.91 -0.82
H -0.96 -2.06 1.15
H -1.21 -0.97 2.52
H -1.71 -0.49 0.90
H 1.78 -1.27 3.22
H 3.02 -0.86 2.03
H 2.03 -2.31 1.81
H 0.04 2.12 1.33
H 0.54 1.51 2.90
H 1.76 1.94 1.69

**CC#C[C@@H](CB(O)O)C(=O)O, C6H9BO4**

Frequencies (harmonic, cm-1): 6, 26, 46, 74, 91, 146, 194, 210, 271, 289, 331, 397, 432, 453, 497, 568, 626, 634, 691, 720, 769, 786, 816, 879, 922, 1035, 1051, 1057, 1058, 1130, 1163, 1178, 1218, 1243, 1308, 1324, 1415, 1422, 1427, 1446, 1465, 1492, 1492, 1796, 2320, 3035, 3052, 3066, 3101, 3128, 3128, 3704, 3762, 3848
Zero-point energy: 4.199 eV
Entropy at 298.15 K (vibrations below 60 cm^-1 counted as 60): 463.9 J/(mol K)
Rotational constants (GHz): 1.043, 0.942, 0.605

20
CC#C[C@@H](CB(O)O)C(=O)O
C -2.07 1.24 2.31
C -1.00 1.07 1.34
C -0.11 0.92 0.54
C 0.96 0.66 -0.43
C 1.59 -0.73 -0.25
B 0.59 -1.96 -0.10
O 0.82 -2.82 0.93
O -0.44 -2.22 -0.94
C 0.39 0.87 -1.82
O -0.11 0.02 -2.52
O 0.48 2.15 -2.21
H -1.82 0.77 3.25
H -3.00 0.80 1.94
H -2.25 2.30 2.49
H 1.73 1.43 -0.30
H 2.20 -0.69 0.65
H 2.27 -0.92 -1.08
H 0.20 -3.55 0.92
H -0.49 -1.55 -1.64
H 0.06 2.21 -3.08